Conformers, computed (isolated molecules, atoms numbered as in the SMILES, hydrogens last, ±0.4 kJ/mol)

CCOc1ncc(/C=C\C(=O)Nc2ccc3nsnc3c2)cc1O:

conformer  shape                                                                                            ΔE (kJ/mol)
1          C1-C2-O3-C4 79°; C2-O3-C4-N5 5°; C6-C7-C8-C9 -43°; C8-C9-C10-O11 134°; C9-C10-N12-C13 164°       0.00
2          C1-C2-O3-C4 -179°; C2-O3-C4-N5 1°; C6-C7-C8-C9 145°; C8-C9-C10-O11 137°; C9-C10-N12-C13 172°     0.74
3          C1-C2-O3-C4 -178°; C2-O3-C4-N5 -1°; C6-C7-C8-C9 144°; C8-C9-C10-O11 133°; C9-C10-N12-C13 163°    1.63
4          C1-C2-O3-C4 -81°; C2-O3-C4-N5 -2°; C6-C7-C8-C9 145°; C8-C9-C10-O11 132°; C9-C10-N12-C13 169°     1.97
5          C1-C2-O3-C4 -80°; C2-O3-C4-N5 -3°; C6-C7-C8-C9 -149°; C8-C9-C10-O11 -131°; C9-C10-N12-C13 -169°  2.02

COc1ccc(C2COOC2)cc1:

conformer  shape                                ΔE (kJ/mol)
1          C1-O2-C3-C4 -1°; C5-C6-C7-C8 129°    0.00
2          C1-O2-C3-C4 180°; C5-C6-C7-C8 -118°  0.43
3          C1-O2-C3-C4 1°; C5-C6-C7-C8 -158°    10.55

C#CCC[C@@H](Cl)CN:

conformer  shape                                                                     ΔE (kJ/mol)
1          C2-C3-C4-C5 62°; C3-C4-C5-Cl6 66°; C4-C5-C7-N8 -59°; C5-C7-N8-H17 -57°    0.00
2          C2-C3-C4-C5 176°; C3-C4-C5-Cl6 63°; C4-C5-C7-N8 178°; C5-C7-N8-H17 58°    1.08
3          C2-C3-C4-C5 60°; C3-C4-C5-Cl6 66°; C4-C5-C7-N8 65°; C5-C7-N8-H17 -167°    2.02
4          C2-C3-C4-C5 -55°; C3-C4-C5-Cl6 176°; C4-C5-C7-N8 -180°; C5-C7-N8-H17 55°  2.38
5          C2-C3-C4-C5 177°; C3-C4-C5-Cl6 63°; C4-C5-C7-N8 -60°; C5-C7-N8-H17 62°    2.69

C/N=C(\C=O)CO:

conformer  shape                                                                                 ΔE (kJ/mol)
1          N2-C3-C4-O5 -179°; N2-C3-C6-O7 0°; C3-C6-O7-H14 0°; hydrogen bond O7-H···N2 1.99 Å    0.00
2          N2-C3-C4-O5 -180°; N2-C3-C6-O7 -1°; C3-C6-O7-H14 1°; hydrogen bond O7-H···N2 2.00 Å   0.78
3          N2-C3-C4-O5 173°; N2-C3-C6-O7 126°; C3-C6-O7-H14 70°; hydrogen bond O7-H···O5 2.20 Å  9.10

CC(=O)CC[C@@H](Cl)c1ccc(N)cc1:

conformer  shape                                                                                           ΔE (kJ/mol)
1          C1-C2-C4-C5 169°; C2-C4-C5-C6 -61°; C4-C5-C6-Cl7 -174°; C5-C6-C8-C9 111°; C10-C11-N12-H25 155°  0.00
2          C1-C2-C4-C5 -136°; C2-C4-C5-C6 90°; C4-C5-C6-Cl7 -178°; C5-C6-C8-C9 124°; C10-C11-N12-H25 157°  2.81
3          C1-C2-C4-C5 -178°; C2-C4-C5-C6 -179°; C4-C5-C6-Cl7 177°; C5-C6-C8-C9 124°; C10-C11-N12-H25 27°  5.02
4          C1-C2-C4-C5 -179°; C2-C4-C5-C6 179°; C4-C5-C6-Cl7 62°; C5-C6-C8-C9 -55°; C10-C11-N12-H25 -26°   5.07
5          C1-C2-C4-C5 -92°; C2-C4-C5-C6 -69°; C4-C5-C6-Cl7 174°; C5-C6-C8-C9 111°; C10-C11-N12-H25 -156°  6.89

C=C(/C=C/[Si](C)(C)C)C1CCC1:

conformer  shape                                                     ΔE (kJ/mol)
1          C1-C2-C3-C4 -176°; C3-C4-Si5-C6 123°; C1-C2-C9-C10 -112°  0.00
2          C1-C2-C3-C4 35°; C3-C4-Si5-C6 119°; C1-C2-C9-C10 -132°    12.70
3          C1-C2-C3-C4 34°; C3-C4-Si5-C6 119°; C1-C2-C9-C10 -10°     16.18
4          C1-C2-C3-C4 -180°; C3-C4-Si5-C6 -60°; C1-C2-C9-C10 125°   16.64